Geometry (computed, gas phase, Å, at the energy minimum)

18
C5H9FO3
F -2.23 1.40 -1.05
C 1.35 -0.76 -0.02
O 2.90 1.02 0.40
C 0.22 0.25 0.10
H -2.17 1.19 0.96
H 1.30 -1.29 -0.98
H -1.42 -0.50 -1.94
O 0.24 0.88 1.37
H 0.32 1.00 -0.70
H 1.06 1.37 1.42
O -1.22 -1.14 -1.25
H 1.26 -1.52 0.76
H -1.24 -1.15 0.77
H 3.57 -0.81 -0.05
C -1.14 -0.42 -0.04
H -3.23 0.05 0.06
C -2.27 0.57 0.07
C 2.71 -0.14 0.12

Structure: O=CC[C@H](O)[C@H](O)CF

18
C5H9FO3
C -2.05 -0.54 1.47
H -2.44 -1.40 2.04
H -1.99 1.32 -0.30
C -0.84 -0.81 0.62
O 1.26 1.37 -1.61
H -1.13 -1.55 -0.14
H 0.62 -0.60 -1.67
F 2.02 -1.55 0.26
H 0.43 1.80 -1.85
H 2.99 -0.22 -0.90
O -2.60 0.54 1.54
C 0.90 0.18 -0.95
O -1.27 1.03 -0.88
H 2.34 0.40 0.64
H -0.09 -1.30 1.25
C -0.30 0.44 -0.04
H 0.01 1.15 0.73
C 2.15 -0.25 -0.21

Structure: O=CC[C@H](O)[C@@H](O)CF

18
C4H10O3Si
C 0.26 0.06 -0.31
O -0.74 -0.65 -1.02
C 0.09 -0.33 1.14
H -0.82 1.92 -0.10
H 0.20 3.07 -2.15
C 0.18 1.98 -1.96
H -0.63 -0.42 -1.95
O 0.20 1.21 -2.89
Si 0.25 -2.20 1.42
O -1.17 0.12 1.65
H 0.92 2.10 0.01
C 0.13 1.56 -0.52
H -1.01 -2.86 1.03
H -1.84 -0.28 1.09
H 1.26 -0.26 -0.65
H 1.37 -2.75 0.63
H 0.85 0.18 1.73
H 0.50 -2.45 2.85

Structure: O=CC[C@H](O)[C@@H](O)[SiH3]

22
C8H10O4
H -0.52 -3.65 1.26
C -0.63 -2.96 0.44
C 0.98 0.91 1.13
C 0.22 1.26 -0.14
H -1.65 1.90 -1.46
H 0.84 1.01 -1.01
C 2.26 1.68 1.27
O -1.76 0.94 -1.44
O 2.61 2.55 0.51
C -0.92 -0.96 -0.38
C -1.10 0.51 -0.27
H -0.89 -1.50 -2.47
C -0.82 -1.79 -1.44
O -0.80 -1.65 0.79
H -0.52 -4.03 -1.44
H 0.36 1.13 2.01
O -0.12 2.64 -0.17
C -0.63 -3.11 -0.90
H 2.89 1.41 2.14
H 1.21 -0.15 1.18
H 0.71 3.12 -0.23
H -1.70 0.73 0.62

Structure: O=CC[C@H](O)[C@@H](O)c1ccco1

19
C3H8BNO6
B -2.20 0.29 0.78
C 1.55 0.47 -0.50
C 0.14 -0.10 -0.32
O 2.28 0.45 0.66
N 2.23 -0.38 -1.57
O -2.46 -1.03 0.97
H 2.03 -0.34 1.15
H 1.54 1.47 -0.92
O 2.38 0.11 -2.67
H -0.25 1.09 1.40
H -4.04 0.77 1.12
C -0.75 0.85 0.45
O 2.52 -1.53 -1.25
H 0.80 -1.93 -0.09
H -0.28 -0.30 -1.32
H -1.66 -1.55 0.89
H -0.84 1.79 -0.10
O 0.24 -1.32 0.41
O -3.21 1.19 0.89

Structure: O=[N+]([O-])[C@H](O)[C@@H](O)CB(O)O

20
C5H9NO5
O -0.88 -0.91 -0.91
C -1.60 1.01 0.22
O -1.58 0.56 2.52
H 0.03 0.94 -1.08
H 1.94 0.32 -1.84
H 2.67 -0.96 0.90
O -2.58 1.11 -0.72
C 0.70 -0.03 0.73
H -1.34 2.00 0.59
C 1.95 -0.64 0.15
H -2.67 0.24 -1.13
H -0.12 -1.44 -1.15
H 0.29 -0.71 1.48
O 1.78 -1.59 -0.91
C -0.37 0.27 -0.31
O -3.02 -0.52 1.31
C 2.47 -0.36 -1.18
H 3.52 -0.47 -1.37
H 0.97 0.89 1.26
N -2.13 0.29 1.46

Structure: O=[N+]([O-])[C@H](O)[C@H](O)C[C@@H]1CO1